Calculated positions (Å), relaxed molecules. Atoms in the order of the SMILES, hydrogens last

{"atoms": ["C", "P", "C", "C", "C", "C", "Br", "C", "F", "F", "H", "H", "H", "H", "H", "H", "H", "H", "H", "H", "H", "H"],
 "positions": [[2.053, 2.12, 0.899], [1.288, 0.464, 0.714], [2.345, -0.206, -0.631], [-0.186, 0.961, -0.284], [-1.084, -0.211, -0.669], [-1.711, -0.906, 0.526], [-3.023, 0.235, 1.403], [-2.403, -2.201, 0.163], [-3.265, -2.024, -0.865], [-1.457, -3.085, -0.262], [3.051, 2.015, 1.321], [1.459, 2.722, 1.585], [2.126, 2.641, -0.058], [3.343, -0.4, -0.242], [2.417, 0.489, -1.47], [1.941, -1.152, -0.987], [0.151, 1.474, -1.188], [-0.755, 1.683, 0.306], [-0.504, -0.965, -1.209], [-1.875, 0.121, -1.341], [-0.97, -1.124, 1.292], [-2.943, -2.649, 0.994]]}

Bonds of each atom but hydrogen, with their lengths:
C1: P2 1.834, H11 1.089, H12 1.089, H13 1.092
P2: C1 1.834, C3 1.837, C4 1.848
C3: P2 1.837, H14 1.089, H15 1.092, H16 1.089
C4: P2 1.848, C5 1.526, H17 1.093, H18 1.092
C5: C4 1.526, C6 1.518, H19 1.094, H20 1.090
C6: C5 1.518, Br7 1.947, C8 1.513, H21 1.088
Br7: C6 1.947
C8: C6 1.513, F9 1.353, F10 1.363, H22 1.088
F9: C8 1.353
F10: C8 1.363

SMILES: CP(C)CC[C@@H](Br)C(F)F

{"atoms": ["O", "C", "C", "O", "N", "C", "C", "C", "C", "H", "H", "H", "H", "H", "H", "H", "H", "H", "H", "H"],
 "positions": [[-0.779, 1.731, 0.222], [-1.373, 0.67, 0.354], [-2.549, 0.577, 1.316], [-2.738, 1.803, 1.957], [-1.068, -0.454, -0.323], [0.073, -0.532, -1.223], [1.322, -1.036, -0.555], [2.647, -0.53, -1.047], [2.117, -0.081, 0.287], [-2.346, -0.21, 2.049], [-3.445, 0.293, 0.755], [-2.067, 2.388, 1.574], [-1.573, -1.292, -0.099], [0.242, 0.476, -1.6], [-0.202, -1.166, -2.065], [1.289, -2.067, -0.225], [2.637, 0.186, -1.856], [3.479, -1.216, -1.059], [2.596, -0.467, 1.173], [1.737, 0.927, 0.366]]}

Bonds of each atom but hydrogen, with their lengths:
O1: C2 1.223
C2: O1 1.223, C3 1.522, N5 1.347
C3: C2 1.522, O4 1.396, H10 1.094, H11 1.095
O4: C3 1.396, H12 0.969
N5: C2 1.347, C6 1.455, H13 1.004
C6: N5 1.455, C7 1.503, H14 1.089, H15 1.089
C7: C6 1.503, C8 1.501, C9 1.501, H16 1.083
C8: C7 1.501, C9 1.504, H17 1.080, H18 1.078
C9: C7 1.501, C8 1.504, H19 1.079, H20 1.080

Double bond: O1=C2

SMILES: O=C(CO)NCC1CC1

{"atoms": ["O", "C", "C", "C", "C", "F", "F", "H", "H", "H", "H"],
 "positions": [[-3.014, 0.914, 0.15], [-2.078, 0.272, -0.264], [-0.707, 0.412, 0.257], [0.292, -0.309, -0.253], [1.692, -0.199, 0.239], [2.122, -1.412, 0.673], [2.509, 0.166, -0.782], [-2.202, -0.466, -1.073], [-0.556, 1.12, 1.063], [0.127, -1.015, -1.059], [1.813, 0.518, 1.049]]}

Bonds of each atom but hydrogen, with their lengths:
O1: C2 1.208
C2: O1 1.208, C3 1.473, H8 1.102
C3: C2 1.473, C4 1.333, H9 1.083
C4: C3 1.333, C5 1.488, H10 1.084
C5: C4 1.488, F6 1.358, F7 1.358, H11 1.088
F6: C5 1.358
F7: C5 1.358

Double bonds: O1=C2, C3=C4

SMILES: O=C/C=C/C(F)F